# Car of single atoms of Cl and Na, Na13Cl13, calculated

Start (Å):
Cl -9.76 0.07 -0.00
Na -6.88 -0.06 -0.16
Cl -3.98 -0.09 0.00
Na -1.13 0.07 -0.08
Cl 1.72 -0.01 -0.03
Na 4.59 0.03 0.07
Cl 7.55 -0.02 0.06
Na 9.70 0.65 0.11
Cl 9.79 3.48 0.01
Na 7.36 3.95 0.10
Cl 4.61 4.20 0.06
Na 3.37 6.79 -0.03
Cl 1.04 7.92 0.00
Na -1.73 7.76 -0.04
Cl -4.20 7.20 0.01
Na -5.56 4.63 0.03
Cl -8.04 3.92 -0.02
Na -9.76 2.87 0.04
Cl -3.09 -2.93 -0.13
Na -8.53 -2.84 -0.10
Cl -7.35 -5.40 0.13
Na -4.54 -5.36 -0.02
Cl 8.65 -3.02 0.04
Na 3.08 -2.90 0.04
Cl 4.43 -5.30 -0.01
Na 7.27 -5.32 -0.08

Relaxed: Na13Cl13
Energy released: 881 kJ/mol, ±2%


# Star of single atoms of F and Li, Li10F10

Start (Å):
Li (-0.59, 4.50, -0.04); F (-1.20, 2.78, -0.02); Li (-1.58, 1.10, -0.07); F (-2.17, -0.62, -0.08); Li (-2.78, -2.23, -0.06); F (-3.23, -3.87, 0.00); Li (-1.66, -3.44, 0.02); F (-0.12, -2.63, -0.05); Li (1.28, -1.44, -0.05); F (2.74, -0.40, 0.02); Li (4.20, 0.67, -0.10); F (5.53, 1.71, 0.04); Li (2.71, 1.86, 0.00); F (0.84, 1.93, -0.15); Li (-2.72, 1.82, -0.02); F (-4.55, 1.95, 0.09); Li (-4.10, 0.57, 0.03); F (1.61, -3.58, -0.13); Li (3.18, -4.50, 0.03); F (2.79, -2.32, -0.08)

Relaxed: Li10F10
Energy released: 546 kcal/mol, ±2%